## Conformers, calculated (gas phase, atoms numbered as in the SMILES, hydrogens last, from a machine-learned potential, ±0.004 eV)

### NCCCc1ccc(F)cc1

conformer	shape	energy above the lowest (eV)
1	H12-N1-C2-C3 67°; N1-C2-C3-C4 60°; C2-C3-C4-C5 61°; C3-C4-C5-C6 81°	0.000
2	H12-N1-C2-C3 173°; N1-C2-C3-C4 -65°; C2-C3-C4-C5 178°; C3-C4-C5-C6 -87°	0.035
3	H12-N1-C2-C3 168°; N1-C2-C3-C4 61°; C2-C3-C4-C5 58°; C3-C4-C5-C6 68°	0.038
4	H12-N1-C2-C3 -59°; N1-C2-C3-C4 180°; C2-C3-C4-C5 -180°; C3-C4-C5-C6 -88°	0.043
5	H12-N1-C2-C3 -67°; N1-C2-C3-C4 180°; C2-C3-C4-C5 63°; C3-C4-C5-C6 69°	0.043

### Nc1ccc(CCCBr)cc1

conformer	shape	energy above the lowest (eV)
1	H12-N1-C2-C3 -27°; C4-C5-C6-C7 -77°; C5-C6-C7-C8 -58°; C6-C7-C8-Br9 -65°	0.000
2	H12-N1-C2-C3 156°; C4-C5-C6-C7 71°; C5-C6-C7-C8 61°; C6-C7-C8-Br9 179°	0.046
3	H12-N1-C2-C3 -156°; C4-C5-C6-C7 -87°; C5-C6-C7-C8 -179°; C6-C7-C8-Br9 -66°	0.048
4	H12-N1-C2-C3 156°; C4-C5-C6-C7 -89°; C5-C6-C7-C8 -180°; C6-C7-C8-Br9 180°	0.061
5	H12-N1-C2-C3 27°; C4-C5-C6-C7 -108°; C5-C6-C7-C8 66°; C6-C7-C8-Br9 -83°	0.152

### Nc1ccc(CCCC(F)(F)F)cc1

conformer	shape	energy above the lowest (eV)
1	H15-N1-C2-C3 156°; C4-C5-C6-C7 -106°; C5-C6-C7-C8 61°; C6-C7-C8-C9 179°; C7-C8-C9-F10 59°	0.000
2	H15-N1-C2-C3 -27°; C4-C5-C6-C7 -107°; C5-C6-C7-C8 61°; C6-C7-C8-C9 179°; C7-C8-C9-F10 60°	0.001
3	H15-N1-C2-C3 157°; C4-C5-C6-C7 -89°; C5-C6-C7-C8 -180°; C6-C7-C8-C9 -180°; C7-C8-C9-F10 60°	0.021
4	H15-N1-C2-C3 -155°; C4-C5-C6-C7 106°; C5-C6-C7-C8 -59°; C6-C7-C8-C9 -74°; C7-C8-C9-F10 -55°	0.025

### Nc1ccc(CCC[C@H]2CO2)cc1

conformer	shape	energy above the lowest (eV)
1	H14-N1-C2-C3 -156°; C4-C5-C6-C7 -101°; C5-C6-C7-C8 65°; C6-C7-C8-C9 68°; C7-C8-C9-C10 -152°	0.000
2	H14-N1-C2-C3 -156°; C4-C5-C6-C7 -106°; C5-C6-C7-C8 61°; C6-C7-C8-C9 177°; C7-C8-C9-C10 -144°	0.022
3	H14-N1-C2-C3 -156°; C4-C5-C6-C7 -70°; C5-C6-C7-C8 -61°; C6-C7-C8-C9 -180°; C7-C8-C9-C10 -142°	0.032
4	H14-N1-C2-C3 -27°; C4-C5-C6-C7 -67°; C5-C6-C7-C8 -59°; C6-C7-C8-C9 -63°; C7-C8-C9-C10 -137°	0.037
5	H14-N1-C2-C3 -28°; C4-C5-C6-C7 85°; C5-C6-C7-C8 178°; C6-C7-C8-C9 178°; C7-C8-C9-C10 -145°	0.037

### Nc1ccc(CCCCF)cc1

conformer	shape	energy above the lowest (eV)
1	H13-N1-C2-C3 28°; C4-C5-C6-C7 73°; C5-C6-C7-C8 63°; C6-C7-C8-C9 -180°; C7-C8-C9-F10 -63°	0.000
2	H13-N1-C2-C3 27°; C4-C5-C6-C7 -115°; C5-C6-C7-C8 57°; C6-C7-C8-C9 61°; C7-C8-C9-F10 57°	0.018
3	H13-N1-C2-C3 -155°; C4-C5-C6-C7 -94°; C5-C6-C7-C8 179°; C6-C7-C8-C9 179°; C7-C8-C9-F10 -63°	0.021
4	H13-N1-C2-C3 -157°; C4-C5-C6-C7 75°; C5-C6-C7-C8 64°; C6-C7-C8-C9 -180°; C7-C8-C9-F10 -179°	0.022
5	H13-N1-C2-C3 -27°; C4-C5-C6-C7 103°; C5-C6-C7-C8 -62°; C6-C7-C8-C9 -72°; C7-C8-C9-F10 70°	0.036

### Nc1ccc(CCCF)cc1

conformer	shape	energy above the lowest (eV)
1	H12-N1-C2-C3 -27°; C4-C5-C6-C7 -99°; C5-C6-C7-C8 61°; C6-C7-C8-F9 60°	0.000
2	H12-N1-C2-C3 -27°; C4-C5-C6-C7 -86°; C5-C6-C7-C8 -179°; C6-C7-C8-F9 -62°	0.030
3	H12-N1-C2-C3 156°; C4-C5-C6-C7 108°; C5-C6-C7-C8 -62°; C6-C7-C8-F9 -178°	0.043
4	H12-N1-C2-C3 156°; C4-C5-C6-C7 -77°; C5-C6-C7-C8 -74°; C6-C7-C8-F9 68°	0.125